## Electron affinities of radicals (calculated, isolated molecules, 298.15 K, machine-learned potential, ±0.019 eV)

radical: anion | electron affinity (eV)
[O]c1ccc(Cl)s1: [O-]c1ccc(Cl)s1 | 2.254